Enthalpies of homolysis (calculated, isolated molecules, 298.15 K, from a machine-learned potential, ±0.5 kcal/mol)

CC(=O)c1cnc(Cl)cn1:

bond	radicals formed	enthalpy of homolysis (kcal/mol)
C-H	CC(=O)c1[c]nc(Cl)cn1 + [H]	110.1
C-H	CC(=O)c1cnc(Cl)[c]n1 + [H]	109.0
C-H	[CH2]C(=O)c1cnc(Cl)cn1 + [H]	95.6
C-C	C[C]=O + Clc1cn[c]cn1	94.4
C-Cl	CC(=O)c1cn[c]cn1 + [Cl]	92.4
C-C	[CH3] + O=[C]c1cnc(Cl)cn1	89.0

CC(=O)CC(=O)N(C)CC1CC1:

bond	radicals formed	enthalpy of homolysis (kcal/mol)
C-H	CC(=O)CC(=O)N(C)CC1[CH]C1 + [H]	108.9
C-H	CC(=O)CC(=O)N(C)C[C]1CC1 + [H]	106.3
C-H	[CH2]C(=O)CC(=O)N(C)CC1CC1 + [H]	96.0
C-H	CC(=O)[CH]C(=O)N(C)CC1CC1 + [H]	93.8
C-N	CC(=O)C[C]=O + C[N]CC1CC1	92.6
C-H	CC(=O)CC(=O)N(C)[CH]C1CC1 + [H]	92.4
C-H	[CH2]N(CC1CC1)C(=O)CC(C)=O + [H]	92.3
C-C	[CH2]N(C)C(=O)CC(C)=O + [CH]1CC1	92.1
C-N	CC(=O)CC(=O)[N]CC1CC1 + [CH3]	91.0
C-N	C[N]C(=O)CC(C)=O + [CH2]C1CC1	89.0
C-C	[CH3] + CN(CC1CC1)C(=O)C[C]=O	86.1
C-C	C[C]=O + [CH2]C(=O)N(C)CC1CC1	80.7
C-C	[CH2]C(C)=O + CN([C]=O)CC1CC1	79.9

CP(C)CC(=O)Nc1ccncc1S(C)(=O)=O:

bond	radicals formed	enthalpy of homolysis (kcal/mol)
C-N	CP(C)CC([NH])=O + CS(=O)(=O)c1[c]ccnc1	116.6
C-H	CP(C)CC(=O)Nc1[c]cncc1S(C)(=O)=O + [H]	113.7
C-H	CP(C)CC(=O)Nc1ccn[c]c1S(C)(=O)=O + [H]	108.4
C-H	CP(C)CC(=O)Nc1c[c]ncc1S(C)(=O)=O + [H]	108.0
N-H	CP(C)CC(=O)[N]c1ccncc1S(C)(=O)=O + [H]	107.0
C-H	[CH2]S(=O)(=O)c1cnccc1NC(=O)CP(C)C + [H]	104.3
C-H	[CH2]P(C)CC(=O)Nc1ccncc1S(C)(=O)=O + [H]	98.2
C-N	CP(C)C[C]=O + CS(=O)(=O)c1cnccc1[NH]	92.4
C-H	CP(C)[CH]C(=O)Nc1ccncc1S(C)(=O)=O + [H]	90.7
C-C	[CH2]P(C)C + CS(=O)(=O)c1cnccc1N[C]=O	86.6
C-S	CP(C)CC(=O)Nc1[c]cncc1 + C[S](=O)=O	86.1
C-P	[CH3] + C[P]CC(=O)Nc1ccncc1S(C)(=O)=O	75.7
C-S	CP(C)CC(=O)Nc1ccncc1[S](=O)=O + [CH3]	73.7
C-P	C[P]C + [CH2]C(=O)Nc1ccncc1S(C)(=O)=O	71.4

[C-]#[N+]CCOC:

bond	radicals formed	enthalpy of homolysis (kcal/mol)
C-H	[C-]#[N+]CCO[CH2] + [H]	97.1
C-H	[C-]#[N+]C[CH]OC + [H]	95.6
C-H	[C-]#[N+][CH]COC + [H]	94.6
C-O	[C-]#[N+]C[CH2] + C[O]	86.6
C-O	[C-]#[N+]CC[O] + [CH3]	84.4
C-C	[C-]#[N+][CH2] + [CH2]OC	81.2

COC(=O)c1ccc2ccc(C(F)(F)F)cc2n1:

bond	radicals formed	enthalpy of homolysis (kcal/mol)
C-F	COC(=O)c1ccc2ccc([C](F)F)cc2n1 + [F]	117.9
C-H	COC(=O)c1ccc2ccc(C(F)(F)F)[c]c2n1 + [H]	116.8
C-H	COC(=O)c1[c]cc2ccc(C(F)(F)F)cc2n1 + [H]	115.2
C-H	COC(=O)c1ccc2c[c]c(C(F)(F)F)cc2n1 + [H]	114.5
C-H	COC(=O)c1ccc2[c]cc(C(F)(F)F)cc2n1 + [H]	113.6
C-H	COC(=O)c1c[c]c2ccc(C(F)(F)F)cc2n1 + [H]	113.0
C-C	COC(=O)c1ccc2cc[c]cc2n1 + F[C](F)F	110.2
C-O	C[O] + O=[C]c1ccc2ccc(C(F)(F)F)cc2n1	100.9
C-C	CO[C]=O + FC(F)(F)c1ccc2cc[c]nc2c1	99.3
C-H	[CH2]OC(=O)c1ccc2ccc(C(F)(F)F)cc2n1 + [H]	99.2
C-O	[CH3] + [O]C(=O)c1ccc2ccc(C(F)(F)F)cc2n1	88.2